**Proton affinities (computed, isolated molecules, 298.15 K, ±0.4 kcal/mol)**

C#Cn1nnnc1Cl:

ion formed	atom	proton affinity (kcal/mol)
C#Cn1nn[nH+]c1Cl	N	197.4
C#Cn1n[nH+]nc1Cl	N	196.2
C#Cn1[nH+]nnc1Cl	N	183.1

COC(C)(O)F:

ion formed	atom	proton affinity (kcal/mol)
C[OH+]C(C)(O)F	O	185.1

O=CN1CCOC(O)C1:

ion formed	atom	proton affinity (kcal/mol)
OC1CN(C=[OH+])CCO1	O	210.3

CCCC(=O)CO:

ion formed	atom	proton affinity (kcal/mol)
CCCC(=[OH+])CO	O	200.0

Cc1ncn[nH]1:

ion formed	atom	proton affinity (kcal/mol)
Cc1[nH]nc[nH+]1	N	218.4

COC(=O)OCCO:

ion formed	atom	proton affinity (kcal/mol)
COC(=[OH+])OCCO	O	207.3
COC(=O)[OH+]CCO	O	185.1

Nc1cscc1C(=O)O:

ion formed	atom	proton affinity (kcal/mol)
[NH3+]c1cscc1C(=O)O	N	214.7
Nc1cscc1C(O)=[OH+]	O	205.5

COCC1C=CCOO1:

ion formed	atom	proton affinity (kcal/mol)
C[OH+]CC1C=CCOO1	O	205.5

CC1C2C(N)C12:

ion formed	atom	proton affinity (kcal/mol)
CC1C2C([NH3+])C12	N	217.9

C=C(C)C(=N)CO:

ion formed	atom	proton affinity (kcal/mol)
C=C(C)C(=[NH2+])CO	N	227.5